Geometry (computed, isolated molecules, Å, at the energy minimum):

25
C8H16O
H 1.632 0.672 0.994
C -0.287 -0.764 -1.043
O -0.262 -1.375 0.233
H 0.128 0.064 3.206
H -0.477 0.444 -3.529
H -0.748 1.940 -1.535
C 0.661 0.439 -0.952
C -0.847 -1.857 3.067
H 0.003 -1.510 -1.779
H -1.306 -0.419 -1.272
C -0.295 -0.294 1.160
C 0.238 1.241 -3.320
H -1.323 0.098 1.191
C 0.637 0.762 0.557
C 0.098 -0.793 2.530
H -0.866 -2.719 2.404
H -1.864 -1.471 3.146
H -0.032 2.097 -3.936
H -0.538 -2.191 4.057
H 0.925 2.440 -1.672
C 0.247 1.601 -1.841
H 0.276 1.772 0.749
H 1.115 -1.187 2.464
H 1.222 0.895 -3.639
H 1.663 0.116 -1.238

Structure: CC[C@@H]1CO[C@@H](CC)C1

32
C13H18O
H -0.740 -0.311 -0.527
H -3.031 2.594 1.756
H 3.096 -0.257 -0.609
H -0.074 -3.016 -1.759
H 2.562 0.866 1.438
H -1.738 1.154 3.300
C -1.390 -2.953 -0.054
C 1.186 -1.168 -0.104
H -1.966 3.435 -0.315
O 1.557 0.531 -1.720
H -0.624 -3.198 0.681
C 0.028 1.171 2.082
H -1.560 -2.127 -2.032
C 2.024 1.188 0.544
C 2.054 0.043 -0.470
C -0.776 -2.318 -1.294
C -0.049 -1.019 -0.993
C 0.634 1.623 0.910
H 1.706 -2.095 -0.358
C -1.286 1.514 2.386
H 0.591 0.546 2.764
H 2.577 2.022 0.110
H 0.361 2.804 -0.855
C -1.412 2.795 0.357
C -0.101 2.448 0.055
C -2.011 2.324 1.521
H -0.142 0.221 -2.804
H 0.946 -1.194 0.958
H -1.919 -3.872 -0.303
C 0.567 -0.360 -2.216
H 1.026 -1.117 -2.863
H -2.100 -2.273 0.418

Structure: CC[C@@H]1CO[C@@H](Cc2ccccc2)C1

26
C8H15NO2
H 1.018 1.119 2.059
H -2.414 -3.552 -0.090
H -1.365 1.033 -0.878
O 0.905 0.641 -1.783
C 1.820 1.144 -1.156
O -0.409 1.796 0.795
H 3.880 1.857 -1.170
C -1.904 -2.813 0.526
H -0.858 -3.110 0.603
H 2.535 1.823 0.611
N 1.827 1.238 0.205
C -2.033 -1.416 -0.064
H -1.778 -0.358 1.788
C 0.169 -0.508 0.876
C -1.477 1.051 0.208
H 0.484 -1.127 1.713
H 3.328 1.033 -2.645
H 0.558 -0.939 -0.044
H 2.771 2.665 -2.292
C -1.351 -0.353 0.780
H -1.595 -1.392 -1.065
H -2.406 1.548 0.478
H -3.090 -1.163 -0.176
H -2.336 -2.855 1.527
C 0.683 0.929 1.040
C 3.040 1.709 -1.845

Structure: CC[C@@H]1CO[C@H](NC(C)=O)C1

20
C6H12O2
H 1.979 1.494 -0.606
C 0.234 0.265 1.577
H -1.468 1.249 -3.037
H -0.639 0.923 1.570
H 0.277 1.993 -0.464
H 1.476 -0.726 0.139
C -0.423 -0.037 -2.054
C -0.518 -0.709 -0.683
O -1.569 0.769 -2.212
C -0.061 -0.978 2.404
H -0.328 -0.727 -2.893
H -0.407 -1.788 -0.760
H 0.803 -1.642 2.427
C 0.948 1.162 -0.701
H -0.313 -0.720 3.432
H -0.898 -1.537 1.986
C 0.608 -0.061 0.141
O 0.752 0.737 -2.047
H -1.498 -0.494 -0.257
H 1.047 0.828 2.042

Structure: CC[C@@H]1CO[C@H](O)C1

31
C8H17O5P
C 1.076 0.030 -0.184
H -0.941 -3.913 -0.142
H 0.613 -4.497 -2.028
H -1.639 4.938 -1.239
O -0.717 2.347 1.658
P 0.094 2.387 0.305
H -1.766 4.638 0.510
C -1.133 4.538 -0.369
C 0.132 -1.647 1.009
C -0.650 -3.165 -0.883
C -0.006 2.112 2.885
O -0.892 3.152 -0.641
H -0.903 -1.293 1.013
O -0.012 0.957 -0.355
H 2.007 0.582 -0.268
H 1.773 -1.284 -1.759
C -0.260 -3.862 -2.179
O 1.027 -0.535 1.091
H -1.069 -4.488 -2.551
H -0.723 2.267 3.684
H -0.014 -3.139 -2.957
H 1.356 -2.941 -0.163
H -0.191 5.061 -0.214
H 0.305 -2.273 1.880
H 0.370 1.092 2.905
H -1.524 -2.529 -1.048
H 0.822 2.810 2.972
C 0.867 -1.105 -1.186
O 1.451 2.904 0.447
H 0.072 -0.832 -1.877
C 0.475 -2.314 -0.317

Structure: CC[C@@H]1CO[C@H](OP(=O)(OC)OC)C1

24
C6H12O5S
C 0.431 2.288 -0.416
C -0.733 2.945 -1.144
H 0.429 -2.279 -1.049
H -0.767 0.888 0.686
C 0.161 -1.441 -0.415
H 1.309 2.258 -1.067
H -0.485 3.963 -1.441
H -1.139 -0.099 -1.499
O -2.241 -3.373 1.675
H 0.588 0.023 -1.896
O -1.035 -1.800 0.320
S -0.957 -3.148 1.150
H 2.234 0.585 0.448
H -0.997 2.392 -2.045
O -0.280 -4.112 0.360
H -1.616 2.986 -0.508
C 0.114 0.873 0.042
H 0.707 2.892 0.451
C -0.133 -0.126 -1.090
O 1.218 -1.200 0.473
O -0.041 -2.722 2.347
H 1.200 0.329 1.870
C 1.268 0.213 0.790
H 0.767 -2.335 1.958

Structure: CC[C@@H]1CO[C@@H](OS(=O)(=O)O)C1